Computed proton affinities (gas phase, 298.15 K, ±0.02 eV):

c1cc2c(s1)CCNC2:

| ion formed | atom | proton affinity (eV) |
| --- | --- | --- |
| c1cc2c(s1)CC[NH2+]C2 | N | 9.748 |

C#Cc1nnsc1C#N:

| ion formed | atom | proton affinity (eV) |
| --- | --- | --- |
| C#Cc1[nH+]nsc1C#N | N | 8.460 |
| C#Cc1n[nH+]sc1C#N | N | 8.124 |
| C#Cc1nnsc1C#[NH+] | N | 7.838 |